## Electron affinities of radicals (computed, gas phase, 298.15 K, ±0.6 kcal/mol)

| radical | anion | electron affinity (kcal/mol) |
| --- | --- | --- |
| CN(C)c1cnnc2c1CCC([CH]C(=O)O)C2 | CN(C)c1cnnc2c1CCC([CH-]C(=O)O)C2 | 46.7 |
| CN(C)c1cnnc(C([NH])=O)c1 | CN(C)c1cnnc(C([NH-])=O)c1 | 69.1 |
| CN(C)c1cnnc2c1CCC(CC([O])=O)C2 | CN(C)c1cnnc2c1CCC(CC(=O)[O-])C2 | 83.7 |
| CN(C)c1cnnc([Si](C)(C)C)c1S(=O)(=O)[N]c1ncon1 | CN(C)c1cnnc([Si](C)(C)C)c1S(=O)(=O)[N-]c1ncon1 | 95.8 |